Computed positions (Å), relaxed molecules. Atoms in the order of the SMILES, hydrogens last

**CN(CS)C(=O)CBr**

Double bond: C5=O6

atom x y z
C1 1.124 -0.294 -1.030
N2 0.174 0.447 -0.220
C3 0.727 1.500 0.599
S4 1.484 0.912 2.145
C5 -1.051 -0.016 0.154
O6 -1.694 0.508 1.051
C7 -1.635 -1.189 -0.599
Br8 -0.879 -2.848 0.074
H9 0.617 -1.005 -1.672
H10 1.674 0.406 -1.657
H11 1.826 -0.839 -0.397
H12 -0.056 2.209 0.840
H13 1.519 1.996 0.043
H14 0.315 0.612 2.725
H15 -2.694 -1.226 -0.386
H16 -1.451 -1.168 -1.667

**CC#CCSCC**

Triple bond: C2#C3

atom x y z
C1 0.829 -1.671 2.586
C2 0.521 -1.477 1.172
C3 0.265 -1.332 0.002
C4 -0.057 -1.098 -1.398
S5 -1.560 -0.103 -1.633
C6 -1.156 1.339 -0.625
C7 0.017 2.153 -1.139
H8 0.522 -0.803 3.168
H9 0.307 -2.542 2.977
H10 1.897 -1.817 2.732
H11 -0.264 -2.037 -1.911
H12 0.782 -0.625 -1.907
H13 -0.983 0.999 0.396
H14 -2.072 1.928 -0.628
H15 0.175 3.027 -0.507
H16 0.936 1.568 -1.125
H17 -0.160 2.489 -2.159

**O=C(O)/C=C/C=C/C=C\F**

Double bonds: O1=C2, C4=C5, C6=C7, C8=C9

atom x y z
O1 -2.561 0.111 -2.779
C2 -1.391 0.164 -3.061
O3 -0.955 0.265 -4.337
C4 -0.266 0.130 -2.112
C5 -0.498 0.039 -0.792
C6 0.546 -0.002 0.202
C7 0.290 -0.092 1.522
C8 1.331 -0.134 2.524
C9 1.110 -0.221 3.836
F10 -0.131 -0.277 4.336
H11 -1.748 0.282 -4.887
H12 0.733 0.180 -2.520
H13 -1.528 -0.006 -0.457
H14 1.573 0.042 -0.145
H15 -0.736 -0.136 1.863
H16 2.364 -0.093 2.209
H17 1.870 -0.254 4.599

**COCNC(=S)NN**

Double bond: C5=S6

atom x y z
C1 -1.915 0.531 1.396
O2 -0.936 -0.491 1.304
C3 0.377 0.002 1.409
N4 0.762 0.829 0.297
C5 0.991 0.349 -0.959
S6 1.760 1.256 -2.120
N7 0.532 -0.907 -1.162
N8 0.577 -1.518 -2.425
H9 -2.883 0.046 1.323
H10 -1.807 1.256 0.588
H11 -1.839 1.046 2.358
H12 0.497 0.599 2.315
H13 1.007 -0.885 1.463
H14 1.103 1.760 0.454
H15 -0.211 -1.240 -0.566
H16 1.522 -1.855 -2.561
H17 0.461 -0.778 -3.113

**O=CCC(=O)/N=C/Cc1ccccc1**

Double bonds: O1=C2, C4=O5, N6=C7
Aromatic bonds: C9:C10, C9:C14, C10:C11, C11:C12, C12:C13, C13:C14

atom x y z
O1 0.793 1.423 -2.236
C2 1.470 2.413 -2.109
C3 2.681 2.507 -1.218
C4 2.919 1.246 -0.423
O5 3.882 0.538 -0.588
N6 1.951 1.030 0.577
C7 1.399 -0.117 0.596
C8 0.397 -0.491 1.636
C9 -0.904 -0.968 1.035
C10 -1.610 -2.017 1.623
C11 -2.823 -2.441 1.093
C12 -3.342 -1.824 -0.041
C13 -2.639 -0.784 -0.639
C14 -1.428 -0.357 -0.104
H15 1.233 3.332 -2.672
H16 2.537 3.354 -0.543
H17 3.551 2.717 -1.841
H18 1.630 -0.864 -0.168
H19 0.824 -1.293 2.242
H20 0.238 0.369 2.287
H21 -1.206 -2.505 2.501
H22 -3.359 -3.255 1.560
H23 -4.282 -2.156 -0.457
H24 -3.030 -0.305 -1.526
H25 -0.886 0.447 -0.586

**COc1ccc([C@H]2NC(=O)[C@H]2F)cc1**

Double bond: C9=O10
Aromatic bonds: C3:C4, C3:C14, C4:C5, C5:C6, C6:C13, C13:C14

atom x y z
C1 -4.122 -0.210 -0.602
O2 -3.367 0.759 0.099
C3 -2.029 0.551 0.185
C4 -1.303 1.536 0.856
C5 0.068 1.407 0.997
C6 0.744 0.302 0.476
C7 2.233 0.205 0.612
N8 2.781 -1.145 0.772
C9 3.410 -1.214 -0.440
O10 3.997 -2.085 -1.019
C11 3.059 0.265 -0.713
F12 2.349 0.504 -1.850
C13 0.010 -0.671 -0.190
C14 -1.369 -0.558 -0.339
H15 -3.794 -0.289 -1.640
H16 -4.053 -1.189 -0.124
H17 -5.151 0.134 -0.574
H18 -1.831 2.387 1.259
H19 0.622 2.174 1.523
H20 2.591 0.903 1.369
H21 2.635 -1.841 1.486
H22 3.914 0.938 -0.679
H23 0.511 -1.536 -0.603
H24 -1.908 -1.333 -0.861

**CC[C@H]1C[C@@H]1/C=C/c1ccc(C#N)cc1**

Double bond: C6=C7
Triple bond: C12#N13
Aromatic bonds: C8:C9, C8:C15, C9:C10, C10:C11, C11:C14, C14:C15

atom x y z
C1 -0.729 -2.002 4.809
C2 -1.276 -1.223 3.619
C3 -0.383 -1.337 2.413
C4 -0.540 -2.500 1.486
C5 -0.957 -1.115 1.034
C6 -0.147 -0.429 0.023
C7 -0.644 0.381 -0.922
C8 0.126 1.087 -1.947
C9 1.527 1.125 -1.959
C10 2.215 1.798 -2.954
C11 1.511 2.459 -3.966
C12 2.222 3.159 -4.993
N13 2.801 3.726 -5.822
C14 0.117 2.439 -3.966
C15 -0.559 1.760 -2.964
H16 -1.391 -1.926 5.671
H17 0.248 -1.621 5.102
H18 -0.615 -3.056 4.559
H19 -1.396 -0.171 3.887
H20 -2.270 -1.595 3.357
H21 0.629 -0.977 2.554
H22 0.341 -2.923 1.025
H23 -1.330 -3.205 1.700
H24 -2.021 -0.924 0.990
H25 0.922 -0.614 0.070
H26 -1.718 0.530 -0.959
H27 2.090 0.633 -1.179
H28 3.295 1.823 -2.953
H29 -0.426 2.952 -4.745
H30 -1.641 1.746 -2.968

**NC(=O)[C@H](O)CC(=O)Cc1ccncc1**

Double bonds: C2=O3, C7=O8
Aromatic bonds: C10:C11, C10:C15, C11:C12, C12:N13, N13:C14, C14:C15

atom x y z
N1 0.809 3.590 2.260
C2 0.138 2.731 1.469
O3 -0.257 2.995 0.346
C4 -0.140 1.368 2.114
O5 0.833 1.028 3.080
C6 -0.287 0.321 1.018
C7 0.961 0.264 0.166
O8 2.061 0.402 0.667
C9 0.793 0.044 -1.320
C10 -0.037 -1.177 -1.608
C11 0.481 -2.452 -1.394
C12 -0.322 -3.558 -1.635
N13 -1.584 -3.481 -2.069
C14 -2.073 -2.256 -2.273
C15 -1.349 -1.088 -2.058
H16 1.210 3.250 3.114
H17 1.071 4.484 1.889
H18 -1.085 1.459 2.650
H19 1.614 0.763 2.574
H20 -1.154 0.542 0.401
H21 -0.437 -0.659 1.476
H22 0.301 0.937 -1.712
H23 1.785 -0.038 -1.760
H24 1.498 -2.584 -1.045
H25 0.064 -4.557 -1.477
H26 -3.094 -2.205 -2.629
H27 -1.804 -0.125 -2.246